**Vibrations of ON[C@@H]1CN[C@@H]2C[C@H](OC/C=C/c3coc(B(O)O)n3)CC[C@H]12, C14H22BN3O5 (calculated, gas phase, harmonic)**

Frequencies (harmonic, cm-1): 8, 18, 34, 44, 57, 70, 90, 102, 119, 128, 152, 155, 178, 198, 218, 232, 248, 283, 312, 326, 340, 365, 378, 400, 412, 436, 453, 482, 542, 548, 564, 579, 592, 614, 622, 630, 638, 667, 731, 752, 768, 774, 798, 817, 827, 853, 869, 891, 917, 943, 947, 956, 972, 986, 992, 1004, 1018, 1026, 1032, 1045, 1053, 1054, 1072, 1086, 1100, 1110, 1133, 1136, 1138, 1163, 1179, 1202, 1213, 1227, 1240, 1255, 1264, 1273, 1290, 1304, 1307, 1322, 1323, 1338, 1346, 1349, 1352, 1374, 1380, 1386, 1390, 1401, 1403, 1410, 1419, 1438, 1450, 1478, 1490, 1492, 1497, 1498, 1502, 1526, 1582, 1603, 1728, 2959, 2973, 2975, 3008, 3024, 3032, 3040, 3041, 3052, 3068, 3079, 3089, 3095, 3100, 3172, 3193, 3294, 3470, 3560, 3839, 3839, 3882
Zero-point energy: 988 kJ/mol
Entropy at 298.15 K (vibrations below 60 cm^-1 counted as 60): 647.6 J/(mol K)
Rotational constants (GHz): 0.502, 0.091, 0.086